## Bond lengths and angles, computed (isolated molecules, atoms numbered as in the SMILES, hydrogens last)

### CN(c1ccccc1)[C@@H]1CCCCNO1

| bond | length (Å) |
| --- | --- |
| C1-N2 | 1.453 |
| N2-C3 | 1.416 |
| C3:C4 | 1.396 |
| C4:C5 | 1.393 |
| C5:C6 | 1.386 |
| C6:C7 | 1.393 |
| C7:C8 | 1.386 |
| N2-C9 | 1.438 |
| C9-C10 | 1.536 |
| C10-C11 | 1.531 |
| C11-C12 | 1.529 |
| C12-C13 | 1.518 |
| C13-N14 | 1.459 |
| N14-O15 | 1.435 |
| C8:C3 | 1.401 |
| O15-C9 | 1.434 |

| angle | value (degrees) |
| --- | --- |
| C1-N2-C3 | 116.0 |
| C1-N2-C9 | 115.1 |
| C3-N2-C9 | 115.0 |
| N2-C3-C4 | 122.3 |
| N2-C3-C8 | 119.4 |
| C4-C3-C8 | 118.3 |
| C3-C4-C5 | 120.6 |
| C4-C5-C6 | 120.8 |
| C5-C6-C7 | 118.9 |
| C6-C7-C8 | 120.6 |
| C7-C8-C3 | 120.8 |
| N2-C9-C10 | 113.3 |
| N2-C9-O15 | 106.9 |
| C10-C9-O15 | 111.5 |

### CC(=O)NC/C=C/CC(=O)O

| bond | length (Å) |
| --- | --- |
| C1-C2 | 1.509 |
| C2=O3 | 1.219 |
| C2-N4 | 1.361 |
| N4-C5 | 1.452 |
| C5-C6 | 1.498 |
| C6=C7 | 1.331 |
| C7-C8 | 1.493 |
| C8-C9 | 1.506 |
| C9=O10 | 1.202 |
| C9-O11 | 1.349 |

| angle | value (degrees) |
| --- | --- |
| C1-C2-O3 | 122.1 |
| C1-C2-N4 | 115.6 |
| O3-C2-N4 | 122.3 |
| C2-N4-C5 | 121.0 |
| N4-C5-C6 | 112.0 |
| C5-C6-C7 | 123.4 |
| C6-C7-C8 | 123.8 |
| C7-C8-C9 | 112.4 |
| C8-C9-O10 | 126.1 |
| C8-C9-O11 | 111.3 |
| O10-C9-O11 | 122.7 |